Bonds broken and formed (computed, gas phase, 298.15 K, bond dissociation enthalpies in kJ/mol, from a machine-learned potential, ±2 kJ/mol)

OCC1CC(O)CO1 + ammonia (N) -> NC1CC(O)CO1 + methanol (CO); broken C-C in OCC1CC(O)CO1 353, N-H in ammonia (N) 449; formed C-N in NC1CC(O)CO1 370, C-H in methanol (CO) 402; ΔH 802 - 772 = 30 kJ/mol